Computed effects of one substituent (gas phase, 298.15 K, ±0.5 kcal/mol)

Bond dissociation enthalpy:

{"substituent": "cyanomethyl", "molecule": "C#CCC(CC#N)CC=O", "product": "C#CC[C](CC#N)CC=O + [H]", "bond_dissociation_enthalpy_kcal_per_mol": 99.2}
{"substituent": "difluoromethyl", "molecule": "C#CCC(CC=O)C(F)F", "product": "C#CC[C](CC=O)C(F)F + [H]", "bond_dissociation_enthalpy_kcal_per_mol": 100.1}
{"substituent": "H", "molecule": "C#CCCCC=O", "product": "C#CC[CH]CC=O + [H]", "bond_dissociation_enthalpy_kcal_per_mol": 100.5}
{"substituent": "trifluoromethoxy", "molecule": "C#CCC(CC=O)OC(F)(F)F", "product": "C#CC[C](CC=O)OC(F)(F)F + [H]", "bond_dissociation_enthalpy_kcal_per_mol": 99.0}
{"substituent": "methyl", "molecule": "C#CCC(C)CC=O", "product": "C#CC[C](C)CC=O + [H]", "bond_dissociation_enthalpy_kcal_per_mol": 97.8}
{"substituent": "cyclopropyl", "molecule": "C#CCC(CC=O)C1CC1", "product": "C#CC[C](CC=O)C1CC1 + [H]", "bond_dissociation_enthalpy_kcal_per_mol": 98.3}
{"substituent": "hydroxy", "molecule": "C#CCC(O)CC=O", "product": "C#CC[C](O)CC=O + [H]", "bond_dissociation_enthalpy_kcal_per_mol": 94.8}
{"substituent": "acetyl", "molecule": "C#CCC(CC=O)C(C)=O", "product": "C#CC[C](CC=O)C(C)=O + [H]", "bond_dissociation_enthalpy_kcal_per_mol": 91.6}

{"substituent": "amino", "molecule": "CCCC(N)CN", "product": "[CH2]CC + N[CH]CN", "bond_dissociation_enthalpy_kcal_per_mol": 81.6}
{"substituent": "vinyl", "molecule": "C=CCC(N)CCC", "product": "C=CC[CH]N + [CH2]CC", "bond_dissociation_enthalpy_kcal_per_mol": 82.3}
{"substituent": "methylsulfonyl", "molecule": "CCCC(N)CS(C)(=O)=O", "product": "[CH2]CC + CS(=O)(=O)C[CH]N", "bond_dissociation_enthalpy_kcal_per_mol": 78.7}
{"substituent": "trifluoromethyl", "molecule": "CCCC(N)CC(F)(F)F", "product": "[CH2]CC + N[CH]CC(F)(F)F", "bond_dissociation_enthalpy_kcal_per_mol": 81.3}
{"substituent": "carboxy", "molecule": "CCCC(N)CC(=O)O", "product": "[CH2]CC + N[CH]CC(=O)O", "bond_dissociation_enthalpy_kcal_per_mol": 82.4}
{"substituent": "acetoxy", "molecule": "CCCC(N)COC(C)=O", "product": "[CH2]CC + CC(=O)OC[CH]N", "bond_dissociation_enthalpy_kcal_per_mol": 79.7}
{"substituent": "benzyl", "molecule": "CCCC(N)CCc1ccccc1", "product": "[CH2]CC + N[CH]CCc1ccccc1", "bond_dissociation_enthalpy_kcal_per_mol": 82.0}
{"substituent": "methoxycarbonyl", "molecule": "CCCC(N)CC(=O)OC", "product": "[CH2]CC + COC(=O)C[CH]N", "bond_dissociation_enthalpy_kcal_per_mol": 82.4}
{"substituent": "tert-butyl", "molecule": "CCCC(N)CC(C)(C)C", "product": "[CH2]CC + CC(C)(C)C[CH]N", "bond_dissociation_enthalpy_kcal_per_mol": 79.9}
{"substituent": "acetyl", "molecule": "CCCC(N)CC(C)=O", "product": "[CH2]CC + CC(=O)C[CH]N", "bond_dissociation_enthalpy_kcal_per_mol": 82.3}
{"substituent": "carbamoyl", "molecule": "CCCC(N)CC(N)=O", "product": "[CH2]CC + N[CH]CC(N)=O", "bond_dissociation_enthalpy_kcal_per_mol": 82.9}
{"substituent": "ethynyl", "molecule": "C#CCC(N)CCC", "product": "C#CC[CH]N + [CH2]CC", "bond_dissociation_enthalpy_kcal_per_mol": 83.2}

Deprotonation enthalpy:

{"substituent": "aminomethyl", "molecule": "CC(CCCN)C(=O)N=[N+]=[N-]", "product": "C[C-](CCCN)C(=O)N=[N+]=[N-]", "deprotonation_enthalpy_kcal_per_mol": 355.2}
{"substituent": "cyclopropyl", "molecule": "CC(CCC1CC1)C(=O)N=[N+]=[N-]", "product": "C[C-](CCC1CC1)C(=O)N=[N+]=[N-]", "deprotonation_enthalpy_kcal_per_mol": 356.5}
{"substituent": "trifluoromethyl", "molecule": "CC(CCC(F)(F)F)C(=O)N=[N+]=[N-]", "product": "C[C-](CCC(F)(F)F)C(=O)N=[N+]=[N-]", "deprotonation_enthalpy_kcal_per_mol": 349.6}
{"substituent": "carbamoyl", "molecule": "CC(CCC(N)=O)C(=O)N=[N+]=[N-]", "product": "C[C-](CCC(N)=O)C(=O)N=[N+]=[N-]", "deprotonation_enthalpy_kcal_per_mol": 342.9}
{"substituent": "H", "molecule": "CCC(C)C(=O)N=[N+]=[N-]", "product": "CC[C-](C)C(=O)N=[N+]=[N-]", "deprotonation_enthalpy_kcal_per_mol": 357.5}
{"substituent": "hydroxymethyl", "molecule": "CC(CCCO)C(=O)N=[N+]=[N-]", "product": "C[C-](CCCO)C(=O)N=[N+]=[N-]", "deprotonation_enthalpy_kcal_per_mol": 350.0}
{"substituent": "vinyl", "molecule": "C=CCCC(C)C(=O)N=[N+]=[N-]", "product": "C=CCC[C-](C)C(=O)N=[N+]=[N-]", "deprotonation_enthalpy_kcal_per_mol": 356.4}
{"substituent": "tert-butyl", "molecule": "CC(CCC(C)(C)C)C(=O)N=[N+]=[N-]", "product": "C[C-](CCC(C)(C)C)C(=O)N=[N+]=[N-]", "deprotonation_enthalpy_kcal_per_mol": 356.4}